A relaxed molecule, calculated positions (nm). Atoms in no particular order

{"atoms": ["H", "H", "O", "C", "H", "C", "O", "H", "C", "H", "H", "O", "H", "H", "H", "O", "C", "C", "C", "H"],
 "positions": [[0.2068, 0.1912, -0.0071], [-0.1636, -0.0974, 0.089], [-0.0703, 0.152, -0.1426], [0.0492, 0.0919, 0.1006], [0.0922, 0.2988, 0.074], [-0.0946, -0.1785, 0.0659], [0.0734, 0.3185, -0.1867], [-0.1288, -0.2661, 0.1215], [0.1019, 0.2061, 0.0178], [-0.0653, -0.1186, -0.1397], [0.1152, -0.22, 0.0964], [0.0949, -0.0248, 0.0542], [-0.0245, -0.2876, -0.1077], [0.04, -0.1247, 0.2265], [-0.1932, -0.2375, -0.1172], [-0.0238, 0.1049, 0.1953], [-0.0942, -0.2072, -0.0835], [0.0424, -0.1425, 0.1192], [0.0239, 0.2191, -0.1105], [0.0181, 0.3223, -0.2658]]}

Bonds of each atom but hydrogen, with their lengths:
O3: C19 0.1200
C4: C9 0.1506, O12 0.1336, O16 0.1203
C6: H2 0.1090, H8 0.1092, C17 0.1521, C18 0.1513
O7: C19 0.1347, H20 0.0966
C9: H1 0.1088, C4 0.1506, H5 0.1088, C19 0.1507
O12: C4 0.1336, C18 0.1443
O16: C4 0.1203
C17: C6 0.1521, H10 0.1088, H13 0.1091, H15 0.1089
C18: C6 0.1513, H11 0.1087, O12 0.1443, H14 0.1088
C19: O3 0.1200, O7 0.1347, C9 0.1507

Double bonds: O3=C19, C4=O16

SMILES: CCCOC(=O)CC(=O)O

Atoms in the order of the SMILES: C17, C6, C18, O12, C4, O16, C9, C19, O3, O7